# Isomers, computed (gas phase, 298.15 K)

## C6H14NOP (±0.018 eV)

isomer	enthalpy above the lowest of these (eV)
CP(C)CCCC(N)=O	0.000
CCNC(=O)CP(C)C	0.137
CC(=O)NCCP(C)C	0.186
CP(C)[C@H](C=O)CCN	1.042
CP(C)C[C@H](C=O)CN	1.055
CP(C)[C@H](CN)CC=O	1.105
CO/C(C)=N/CP(C)C	1.234
C/N=C(\CP(C)C)OC	1.270

## C13H11ClO3 (±0.012 eV)

isomer	enthalpy above the lowest of these (eV)
C=C/C=C(/C(=O)OC(C)=O)c1ccc(Cl)cc1	0.000
C=C/C=C(\C(=O)OC(C)=O)c1ccc(Cl)cc1	0.034

## C10H19NO2 (±0.01 eV)

isomer	enthalpy above the lowest of these (eV)
C=COCN[C@H]1CCCO[C@H]1CC	0.000
C=COCN[C@H]1CCCO[C@@H]1CC	0.025

## C11H12O3 (±0.03 eV)

isomer	enthalpy above the lowest of these (eV)
O=C(/C=C(\O)c1ccccc1)CCO	0.000
COc1ccc(/C(O)=C/C(C)=O)cc1	0.251
C/C(O)=C/C(=O)COc1ccccc1	0.359
COCC(=O)/C=C(\O)c1ccccc1	0.573
COc1ccc(CC(=O)/C=C\O)cc1	0.620
CCC(=O)C(=O)COc1ccccc1	0.786
C=CCCC(=O)/C=C(\O)c1ccco1	1.211
C=CCCC(=O)C(=O)Cc1ccco1	1.570